## Spider of single atoms of H and O, H18O20, computed

Start (Å):
O 1.05 0.02 -0.07
O -0.25 0.97 0.20
H -0.83 0.36 0.08
O -0.92 -0.41 0.06
H -0.24 -1.01 -0.02
O 0.68 -0.80 -0.04
H 1.79 0.72 0.46
O 2.67 1.07 0.83
H 3.32 1.46 0.11
O 3.86 1.59 -0.68
H 0.70 1.89 0.53
O 1.13 2.63 0.74
H 1.46 3.25 0.09
O 1.64 3.90 -0.64
H -0.77 1.90 0.48
O -1.09 2.59 0.84
H -1.39 3.28 -0.05
O -1.60 3.80 -0.68
H -1.77 0.76 0.49
O -2.67 1.09 0.70
H -3.18 1.16 0.05
O -3.86 1.51 -0.68
H -1.74 -0.79 0.47
O -2.66 -1.08 0.84
H -3.28 -1.38 -0.02
O -3.83 -1.64 -0.58
H -0.66 -1.79 0.49
O -1.05 -2.52 0.85
H -1.34 -3.25 0.09
O -1.55 -3.83 -0.71
H 0.70 -1.83 0.44
O 1.16 -2.62 0.71
H 1.26 -3.19 0.16
O 1.58 -3.87 -0.74
H 1.88 -0.79 0.52
O 2.69 -0.95 0.82
H 3.19 -1.37 0.06
O 3.82 -1.63 -0.69

Relaxed: H2O3, 6 H2O (water), 3 HO2, HO and 4 O
Energy released: 76.0 eV, ±2%

Relaxed positions (Å):
O (1.36, 0.21, -0.24); O (0.40, 0.63, 0.73); H (-0.40, 0.11, 0.45); O (-1.51, -0.93, -0.19); H (-0.98, -1.43, -0.84); O (1.95, -0.99, 0.24); H (3.29, 3.04, 1.32); O (3.70, 2.82, 2.18); H (3.09, 3.17, 2.84); O (5.43, 2.96, -0.29); H (2.32, 2.03, -0.58); O (2.55, 2.92, -0.29); H (1.99, 3.53, -0.80); O (0.68, 4.74, -1.41); H (0.55, 2.38, 1.23); O (0.65, 3.32, 1.49); H (0.01, 4.41, 0.28); O (-0.24, 4.99, -0.48); H (-3.29, -0.96, -0.63); O (-4.23, -1.19, -0.68); H (-4.65, -0.54, -1.24); O (-5.67, 0.90, -2.47); H (-1.68, -1.63, 0.47); O (-3.67, -1.17, 2.22); H (-4.76, -2.76, -0.58); O (-5.12, -3.69, -0.52); H (-1.16, -3.61, 0.64); O (-1.84, -3.19, 1.18); H (-2.67, -3.61, 0.92); O (-4.29, -4.35, 0.26); H (1.02, -2.48, -0.58); O (0.26, -2.94, -0.96); H (0.60, -3.43, -1.72); O (1.07, -4.59, -3.47); H (2.62, -0.65, 0.86); O (3.76, 0.24, 1.90); H (3.82, 1.22, 2.11); O (4.95, -0.29, 2.13)

Heated to 2200 K, 1.5 ps at each temperature: 3 HO2, 7 H2O (water), HO, 2 O2 (oxygen) and 2 O


## Table of single atoms of Si, Si22

Start (Å):
Si -4.16 -2.73 0.07
Si -2.12 -2.76 0.01
Si -0.18 -2.74 0.03
Si 1.78 -2.90 -0.05
Si 3.75 -2.79 0.02
Si 4.15 -1.19 -0.04
Si 4.15 0.78 -0.14
Si 4.14 2.75 0.01
Si 2.20 2.78 -0.03
Si 0.09 2.72 -0.05
Si -1.87 2.71 0.04
Si -3.75 2.75 0.03
Si -4.11 1.09 -0.04
Si -4.11 -0.75 -0.02
Si -4.17 -2.86 -2.11
Si -4.05 -2.75 -4.15
Si -4.10 2.85 -2.10
Si -4.18 2.70 -4.16
Si 4.21 -2.77 -2.09
Si 4.22 -2.86 -4.22
Si 4.27 2.80 -2.14
Si 4.19 2.72 -4.23

Relaxed: Si22
Energy released: 39.0 eV, ±2%

Relaxed positions (Å):
Si (-2.54, -2.20, 0.24); Si (-0.29, -1.88, -0.42); Si (1.32, -1.28, 1.16); Si (1.50, -3.22, -1.16); Si (3.40, -4.45, -0.97); Si (3.32, -2.63, 0.65); Si (3.29, -0.49, -0.41); Si (3.89, 1.74, -0.14); Si (1.67, 1.10, 0.78); Si (-1.34, 3.10, -1.62); Si (-3.14, 4.29, -0.80); Si (-4.89, 3.42, -2.27); Si (-3.44, 1.93, -1.17); Si (-2.14, 0.07, -0.52); Si (-2.47, -1.78, -2.15); Si (-0.39, -0.55, -2.49); Si (-2.83, 2.85, -3.37); Si (-2.50, 0.29, -3.22); Si (3.68, -2.33, -2.05); Si (1.93, -0.93, -2.68); Si (2.30, 1.25, -1.83); Si (0.02, 1.27, -0.95)